Computed conformers (gas phase, atoms numbered as in the SMILES, hydrogens last, machine-learned potential, ±0.004 eV)

OCC[C@@]12CCCC[C@@H]1O[C@H](C(F)F)S2

conformer: shape | ΔE (eV)
- 1: H16-O1-C2-C3 -177°; O1-C2-C3-C4 177°; C2-C3-C4-C5 59°; O10-C11-C12-F13 -180°; C3 on C4 equatorial; S15 on C4 axial; O10 on C9 equatorial | 0.000
- 2: H16-O1-C2-C3 -177°; O1-C2-C3-C4 180°; C2-C3-C4-C5 58°; O10-C11-C12-F13 -176° | 0.032
- 3: H16-O1-C2-C3 -66°; O1-C2-C3-C4 -180°; C2-C3-C4-C5 57°; O10-C11-C12-F13 66° | 0.032
- 4: H16-O1-C2-C3 -78°; O1-C2-C3-C4 72°; C2-C3-C4-C5 -179°; O10-C11-C12-F13 62°; hydrogen bond O1-H···O10 1.98 Å | 0.036
- 5: H16-O1-C2-C3 -174°; O1-C2-C3-C4 -72°; C2-C3-C4-C5 -64°; O10-C11-C12-F13 -175° | 0.079

OCC[C@@]12CCCC[C@H]1O[C@H](C(F)F)S2

- 1: H16-O1-C2-C3 -70°; O1-C2-C3-C4 76°; C2-C3-C4-C5 180°; O10-C11-C12-F13 -50°; C3 on C4 axial; S15 on C4 equatorial; O10 on C9 equatorial; hydrogen bond O1-H···O10 1.93 Å | 0.000
- 2: H16-O1-C2-C3 -62°; O1-C2-C3-C4 88°; C2-C3-C4-C5 75°; O10-C11-C12-F13 65°; C3 on C4 axial; S15 on C4 equatorial; O10 on C9 equatorial | 0.021
- 3: H16-O1-C2-C3 -179°; O1-C2-C3-C4 -79°; C2-C3-C4-C5 63°; O10-C11-C12-F13 -179°; C3 on C4 axial; S15 on C4 equatorial; O10 on C9 equatorial | 0.024
- 4: H16-O1-C2-C3 -75°; O1-C2-C3-C4 -77°; C2-C3-C4-C5 62°; O10-C11-C12-F13 64°; C3 on C4 axial; S15 on C4 equatorial; O10 on C9 equatorial | 0.056
- 5: H16-O1-C2-C3 65°; O1-C2-C3-C4 173°; C2-C3-C4-C5 62°; O10-C11-C12-F13 -179°; C3 on C4 axial; S15 on C4 equatorial; O10 on C9 equatorial | 0.078

COC(=O)C[C@@H](CC=O)c1ccc(OC)cc1

- 1: C1-O2-C3-O4 -1°; O2-C3-C5-C6 153°; C3-C5-C6-C7 171°; C5-C6-C7-C8 -69°; C6-C7-C8-O9 -2° | 0.000
- 2: C1-O2-C3-O4 1°; O2-C3-C5-C6 -176°; C3-C5-C6-C7 67°; C5-C6-C7-C8 -166°; C6-C7-C8-O9 11° | 0.008
- 3: C1-O2-C3-O4 -3°; O2-C3-C5-C6 -152°; C3-C5-C6-C7 74°; C5-C6-C7-C8 -62°; C6-C7-C8-O9 111° | 0.025
- 4: C1-O2-C3-O4 0°; O2-C3-C5-C6 70°; C3-C5-C6-C7 60°; C5-C6-C7-C8 -166°; C6-C7-C8-O9 13° | 0.030
- 5: C1-O2-C3-O4 -1°; O2-C3-C5-C6 150°; C3-C5-C6-C7 170°; C5-C6-C7-C8 -176°; C6-C7-C8-O9 121° | 0.034